Computed bond strengths (isolated molecules, 298.15 K, machine-learned potential, ±2 kJ/mol)

CN(C)C=CCS

bond  radicals formed       bond dissociation enthalpy (kJ/mol)
C-N   [CH3] + C[N]C=CCS     283.8
C-N   C[N]C + [CH]=CCS      401.3
C-C   [CH]=CN(C)C + [CH2]S  401.5
C-S   [CH2]C=CN(C)C + [SH]  247.1
C-H   [CH2]N(C)C=CCS + [H]  382.5
C-H   CN(C)[C]=CCS + [H]    445.8
C-H   CN(C)C=[C]CS + [H]    459.4
C-H   CN(C)C=C[CH]S + [H]   339.9
S-H   CN(C)C=CC[S] + [H]    360.2

CN(C)C=CCS(C)(=O)=O

bond  radicals formed                bond dissociation enthalpy (kJ/mol)
C-N   [CH3] + C[N]C=CCS(C)(=O)=O     282.6
C-N   C[N]C + [CH]=CCS(C)(=O)=O      408.0
C-C   [CH]=CN(C)C + [CH2]S(C)(=O)=O  447.7
C-S   [CH2]C=CN(C)C + C[S](=O)=O     243.5
C-S   CN(C)C=CC[S](=O)=O + [CH3]     297.4
C-H   [CH2]N(C)C=CCS(C)(=O)=O + [H]  384.4
C-H   CN(C)[C]=CCS(C)(=O)=O + [H]    447.6
C-H   CN(C)C=[C]CS(C)(=O)=O + [H]    466.4
C-H   CN(C)C=C[CH]S(C)(=O)=O + [H]   348.6
C-H   [CH2]S(=O)(=O)CC=CN(C)C + [H]  436.6

CN(C)C=CCc1ccncc1

bond  radicals formed              bond dissociation enthalpy (kJ/mol)
C-N   [CH3] + C[N]C=CCc1ccncc1     280.0
C-N   C[N]C + [CH]=CCc1ccncc1      401.3
C-C   [CH]=CN(C)C + [CH2]c1ccncc1  378.9
C-C   [CH2]C=CN(C)C + [c]1ccncc1   362.5
C-H   [CH2]N(C)C=CCc1ccncc1 + [H]  381.1
C-H   CN(C)[C]=CCc1ccncc1 + [H]    445.2
C-H   CN(C)C=[C]Cc1ccncc1 + [H]    461.2
C-H   CN(C)C=C[CH]c1ccncc1 + [H]   315.3
C-H   CN(C)C=CCc1[c]cncc1 + [H]    472.8
C-H   CN(C)C=CCc1c[c]ncc1 + [H]    447.6

CN(C)CC=CC1CC1

bond  radicals formed           bond dissociation enthalpy (kJ/mol)
C-N   [CH3] + C[N]CC=CC1CC1     334.0
C-N   C[N]C + [CH2]C=CC1CC1     264.0
C-C   [CH2]N(C)C + [CH]=CC1CC1  386.0
C-C   [CH]=CCN(C)C + [CH]1CC1   461.2
C-H   [CH2]N(C)CC=CC1CC1 + [H]  387.0
C-H   CN(C)[CH]C=CC1CC1 + [H]   333.5
C-H   CN(C)C[C]=CC1CC1 + [H]    456.5
C-H   CN(C)CC=[C]C1CC1 + [H]    447.4
C-H   CN(C)CC=C[C]1CC1 + [H]    396.6
C-H   CN(C)CC=CC1[CH]C1 + [H]   454.8

CN(C)CC=CC=O

bond  radicals formed         bond dissociation enthalpy (kJ/mol)
C-N   [CH3] + C[N]CC=CC=O     330.6
C-N   C[N]C + [CH2]C=CC=O     262.3
C-C   [CH2]N(C)C + [CH]=CC=O  395.7
C-C   [CH]=CCN(C)C + [CH]=O   410.0
C-H   [CH2]N(C)CC=CC=O + [H]  390.1
C-H   CN(C)[CH]C=CC=O + [H]   302.9
C-H   CN(C)C[C]=CC=O + [H]    459.0
C-H   CN(C)CC=[C]C=O + [H]    461.0
C-H   CN(C)CC=C[C]=O + [H]    378.5

CN(C)CC=CCC(=O)O

bond  radicals formed             bond dissociation enthalpy (kJ/mol)
C-N   [CH3] + C[N]CC=CCC(=O)O     341.8
C-N   C[N]C + [CH2]C=CCC(=O)O     284.6
C-C   [CH2]N(C)C + [CH]=CCC(=O)O  401.7
C-C   [CH]=CCN(C)C + [CH2]C(=O)O  417.6
C-C   [CH2]C=CCN(C)C + O=[C]O     336.7
C-O   CN(C)CC=CC[C]=O + [OH]      467.0
C-H   [CH2]N(C)CC=CCC(=O)O + [H]  399.0
C-H   CN(C)[CH]C=CCC(=O)O + [H]   352.4
C-H   CN(C)C[C]=CCC(=O)O + [H]    458.4
C-H   CN(C)CC=[C]CC(=O)O + [H]    456.8
C-H   CN(C)CC=C[CH]C(=O)O + [H]   349.8
O-H   CN(C)CC=CCC([O])=O + [H]    468.1

CN(C)CC=CCO

bond  radicals formed        bond dissociation enthalpy (kJ/mol)
C-N   [CH3] + C[N]CC=CCO     335.4
C-N   C[N]C + [CH2]C=CCO     276.9
C-C   [CH2]N(C)C + [CH]=CCO  394.1
C-C   [CH]=CCN(C)C + [CH2]O  414.1
C-O   [CH2]C=CCN(C)C + [OH]  336.1
C-H   [CH2]N(C)CC=CCO + [H]  392.6
C-H   CN(C)[CH]C=CCO + [H]   334.2
C-H   CN(C)C[C]=CCO + [H]    448.7
C-H   CN(C)CC=[C]CO + [H]    447.2
C-H   CN(C)CC=C[CH]O + [H]   310.9
O-H   CN(C)CC=CC[O] + [H]    445.7

CN(C)CC=CCc1ccccc1

bond  radicals formed               bond dissociation enthalpy (kJ/mol)
C-N   [CH3] + C[N]CC=CCc1ccccc1     332.5
C-N   C[N]C + [CH2]C=CCc1ccccc1     274.5
C-C   [CH2]N(C)C + [CH]=CCc1ccccc1  391.9
C-C   [CH]=CCN(C)C + [CH2]c1ccccc1  374.1
C-C   [CH2]C=CCN(C)C + [c]1ccccc1   370.0
C-H   [CH2]N(C)CC=CCc1ccccc1 + [H]  387.1
C-H   CN(C)[CH]C=CCc1ccccc1 + [H]   335.4
C-H   CN(C)C[C]=CCc1ccccc1 + [H]    457.8
C-H   CN(C)CC=[C]Cc1ccccc1 + [H]    454.5
C-H   CN(C)CC=C[CH]c1ccccc1 + [H]   341.7
C-H   CN(C)CC=CCc1[c]cccc1 + [H]    471.0
C-H   CN(C)CC=CCc1c[c]ccc1 + [H]    470.5
C-H   CN(C)CC=CCc1cc[c]cc1 + [H]    472.3